**Torsional energies, calculated (isolated molecules, the rest relaxed at each angle, atoms numbered as in the SMILES, hydrogens last, ±0.4 kJ/mol)**

C=C/C=C/SC:

C3-C4-S5-C6 angle (degrees)  energy (kJ/mol)
-150                         6.6
-120                         10.0
-90                          15.8
-60                          16.6
-30                          6.9
0                            0.0
30                           6.9
60                           16.6
90                           15.8
120                          10.0
150                          6.6
180                          7.3

C=C/C=C(/C)OC:

C3-C4-O6-C7 angle (degrees)  energy (kJ/mol)
-150                         0.0
-120                         2.4
-90                          4.3
-60                          9.0
-30                          7.2
0                            5.6
30                           7.2
60                           9.0
90                           4.3
120                          2.4
150                          0.0
180                          1.6

CC(C)(C)/C=C/C=C=O:

C5-C6-C7-C8 angle (degrees)  energy (kJ/mol)
-150                         5.4
-120                         16.9
-90                          18.8
-60                          11.5
-30                          6.8
0                            6.3
30                           6.8
60                           11.5
90                           18.8
120                          16.9
150                          5.4
180                          0.0

S=CCc1ccco1:

C2-C3-C4-C5 angle (degrees)  energy (kJ/mol)
-150                         4.7
-120                         0.5
-90                          0.6
-60                          2.3
-30                          1.5
0                            3.1
30                           1.5
60                           2.3
90                           0.6
120                          0.5
150                          4.7
180                          9.9

N#CCc1ccnc(O)c1:

C2-C3-C4-C5 angle (degrees)  energy (kJ/mol)
-150                         1.4
-120                         3.5
-90                          3.7
-60                          2.2
-30                          0.6
0                            0.2
30                           0.6
60                           2.2
90                           3.7
120                          3.5
150                          1.4
180                          0.0